Bond strengths, computed (isolated molecules, 298.15 K, from a machine-learned potential, ±0.02 eV)

CS(=O)(=O)NC(=S)NOc1ccccc1:

bond,radicals formed,bond dissociation enthalpy (eV)
N-O,CS(=O)(=O)NC([NH])=S + [O]c1ccccc1,1.115
N-S,C[S](=O)=O + [NH]C(=S)NOc1ccccc1,2.816
C-O,CS(=O)(=O)NC(=S)N[O] + [c]1ccccc1,3.028
C-N,CS(=O)(=O)N[C]=S + [NH]Oc1ccccc1,3.149
C-S,[CH3] + O=[S](=O)NC(=S)NOc1ccccc1,3.352
N-H,CS(=O)(=O)NC(=S)[N]Oc1ccccc1 + [H],3.552
C-N,CS([NH])(=O)=O + S=[C]NOc1ccccc1,3.750
N-H,CS(=O)(=O)[N]C(=S)NOc1ccccc1 + [H],3.974
C-H,[CH2]S(=O)(=O)NC(=S)NOc1ccccc1 + [H],4.479
C-H,CS(=O)(=O)NC(=S)NOc1c[c]ccc1 + [H],4.905
C-H,CS(=O)(=O)NC(=S)NOc1cc[c]cc1 + [H],4.938
C-H,CS(=O)(=O)NC(=S)NOc1[c]cccc1 + [H],4.964

CS(=O)(=O)NC(=S)Nc1ccncc1:

bond,radicals formed,bond dissociation enthalpy (eV)
N-S,C[S](=O)=O + [NH]C(=S)Nc1ccncc1,2.813
C-S,[CH3] + O=[S](=O)NC(=S)Nc1ccncc1,3.334
C-N,CS(=O)(=O)N[C]=S + [NH]c1ccncc1,3.603
C-N,CS([NH])(=O)=O + S=[C]Nc1ccncc1,3.822
N-H,CS(=O)(=O)[N]C(=S)Nc1ccncc1 + [H],4.060
C-N,CS(=O)(=O)NC([NH])=S + [c]1ccncc1,4.134
N-H,CS(=O)(=O)NC(=S)[N]c1ccncc1 + [H],4.162
C-H,[CH2]S(=O)(=O)NC(=S)Nc1ccncc1 + [H],4.520
C-H,CS(=O)(=O)NC(=S)Nc1c[c]ncc1 + [H],4.674
C-H,CS(=O)(=O)NC(=S)Nc1[c]cncc1 + [H],4.735

CS(=O)(=O)NC(N)=S:

bond,radicals formed,bond dissociation enthalpy (eV)
N-S,C[S](=O)=O + [NH]C(N)=S,2.912
C-S,[CH3] + NC(=S)N[S](=O)=O,3.325
C-N,CS([NH])(=O)=O + N[C]=S,3.976
N-H,CS(=O)(=O)[N]C(N)=S + [H],4.066
C-N,CS(=O)(=O)N[C]=S + [NH2],4.227
N-H,CS(=O)(=O)NC([NH])=S + [H],4.322
C-H,[CH2]S(=O)(=O)NC(N)=S + [H],4.519

CS(=O)NC(=S)NCO:

bond,radicals formed,bond dissociation enthalpy (eV)
N-S,C[S]=O + [NH]C(=S)NCO,2.021
C-S,[CH3] + O=[S]NC(=S)NCO,2.336
C-N,CS([NH])=O + OCN[C]=S,3.451
C-N,CS(=O)NC([NH])=S + [CH2]O,3.644
C-H,CS(=O)NC(=S)N[CH]O + [H],3.953
N-H,CS(=O)[N]C(=S)NCO + [H],4.001
C-O,[CH2]NC(=S)NS(C)=O + [OH],4.023
C-N,CS(=O)N[C]=S + [NH]CO,4.026
N-H,CS(=O)NC(=S)[N]CO + [H],4.424
C-H,[CH2]S(=O)NC(=S)NCO + [H],4.470
O-H,CS(=O)NC(=S)NC[O] + [H],4.706

CS(=O)NC(N)=S:

bond,radicals formed,bond dissociation enthalpy (eV)
N-S,C[S]=O + [NH]C(N)=S,2.012
C-S,[CH3] + NC(=S)N[S]=O,2.318
C-N,CS([NH])=O + N[C]=S,3.400
N-H,CS(=O)[N]C(N)=S + [H],3.928
C-N,CS(=O)N[C]=S + [NH2],4.024
N-H,CS(=O)NC([NH])=S + [H],4.213
C-H,[CH2]S(=O)NC(N)=S + [H],4.472

CSNC(=S)NC(=O)O:

bond,radicals formed,bond dissociation enthalpy (eV)
N-S,C[S] + [NH]C(=S)NC(=O)O,2.598
C-S,[CH3] + O=C(O)NC(=S)N[S],2.782
C-N,CS[NH] + O=C(O)N[C]=S,3.337
C-N,CSNC([NH])=S + O=[C]O,3.901
N-H,CS[N]C(=S)NC(=O)O + [H],3.978
N-H,CSNC(=S)[N]C(=O)O + [H],4.087
C-H,[CH2]SNC(=S)NC(=O)O + [H],4.163
O-H,CSNC(=S)NC([O])=O + [H],4.234
C-N,CSN[C]=S + [NH]C(=O)O,4.275
C-O,CSNC(=S)N[C]=O + [OH],4.807

CSNC(=S)NC(C)C:

bond,radicals formed,bond dissociation enthalpy (eV)
C-S,[CH3] + CC(C)NC(=S)N[S],2.636
N-S,C[S] + CC(C)NC([NH])=S,2.707
C-N,CS[NH] + CC(C)N[C]=S,3.170
C-N,CSNC([NH])=S + C[CH]C,3.529
C-C,C[CH]NC(=S)NSC + [CH3],3.640
N-H,CS[N]C(=S)NC(C)C + [H],3.855
C-N,CSN[C]=S + CC(C)[NH],4.126
C-H,[CH2]SNC(=S)NC(C)C + [H],4.165
C-H,CSNC(=S)N[C](C)C + [H],4.185
N-H,CSNC(=S)[N]C(C)C + [H],4.232
C-H,[CH2]C(C)NC(=S)NSC + [H],4.427

CSNC(=S)NO:

bond,radicals formed,bond dissociation enthalpy (eV)
N-O,CSNC([NH])=S + [OH],2.370
N-S,C[S] + [NH]C(=S)NO,2.696
C-S,[CH3] + ONC(=S)N[S],2.702
C-N,CS[NH] + ON[C]=S,3.118
C-N,CSN[C]=S + [NH]O,3.246
O-H,CSNC(=S)N[O] + [H],3.282
N-H,CSNC(=S)[N]O + [H],3.518
N-H,CS[N]C(=S)NO + [H],3.750
C-H,[CH2]SNC(=S)NO + [H],4.183